Calculated positions (Å), molecules relaxed and distorted. Atoms in the order of the SMILES, hydrogens last

## O=C(O)[C@@H](Br)c1ccccc1

Relaxed:
18
positions
O -1.843 1.515 1.429
C -1.399 0.530 1.951
O -1.395 0.332 3.282
C -0.777 -0.654 1.239
Br -2.284 -1.852 0.840
C -0.003 -0.320 0.006
C 1.316 -0.758 -0.086
C 2.080 -0.463 -1.210
C 1.524 0.272 -2.249
C 0.204 0.709 -2.161
C -0.561 0.414 -1.042
H -1.836 1.098 3.673
H -0.171 -1.214 1.943
H 1.748 -1.333 0.724
H 3.103 -0.806 -1.271
H 2.113 0.504 -3.125
H -0.231 1.279 -2.969
H -1.584 0.751 -0.974

9.3 kcal/mol higher:
18
positions
O -1.835 1.517 1.441
C -1.407 0.550 1.968
O -1.372 0.365 3.253
C -0.770 -0.630 1.234
Br -2.241 -1.843 0.853
C -0.023 -0.303 -0.006
C 1.318 -0.740 -0.116
C 2.081 -0.435 -1.219
C 1.499 0.251 -2.225
C 0.187 0.677 -2.181
C -0.565 0.435 -1.072
H -1.836 1.075 3.687
H -0.187 -1.221 1.927
H 1.723 -1.384 0.704
H 3.077 -0.801 -1.269
H 2.137 0.510 -3.146
H -0.216 1.227 -2.941
H -1.580 0.719 -0.933

## CO/C=C/N=[N+]=[N-]

Relaxed:
12
positions
C 0.567 0.150 1.939
O -0.707 0.622 1.546
C -1.003 0.483 0.236
C -0.223 -0.049 -0.711
N -0.730 -0.096 -2.035
N 0.024 -0.595 -2.872
N 0.626 -1.033 -3.729
H 0.646 0.337 3.004
H 0.660 -0.920 1.744
H 1.358 0.685 1.411
H -1.985 0.863 -0.003
H 0.767 -0.444 -0.532

4.9 kcal/mol higher:
12
positions
C 0.536 0.127 1.944
O -0.695 0.647 1.541
C -0.984 0.442 0.245
C -0.224 -0.050 -0.677
N -0.758 -0.059 -2.020
N 0.042 -0.578 -2.854
N 0.625 -1.033 -3.740
H 0.660 0.332 3.024
H 0.646 -0.905 1.732
H 1.354 0.705 1.442
H -1.954 0.872 -0.018
H 0.786 -0.439 -0.528

## CC(C)(C)/C=C/C=N/OC(F)(F)F

130.5 kcal/mol higher:
25
positions
C 1.039 2.283 -0.143
C 0.287 1.445 -1.135
C 1.015 1.302 -2.547
C -1.012 2.413 -1.608
C -0.311 0.268 -0.830
C 0.003 -0.332 0.430
C -0.481 -1.740 0.977
N -0.182 -2.173 1.952
O -0.834 -3.358 2.134
C -0.345 -3.964 3.311
F -0.966 -3.220 4.357
F 0.866 -4.177 3.482
F -1.140 -4.976 3.416
H 0.535 2.383 0.644
H 1.256 3.132 -0.649
H 1.980 1.615 -0.063
H 1.842 0.671 -2.326
H 1.244 2.283 -3.007
H 0.430 0.801 -3.256
H -0.678 3.217 -2.087
H -1.673 1.744 -2.178
H -1.635 2.555 -0.763
H -0.869 -0.412 -1.586
H 0.807 0.218 1.174
H -1.172 -2.155 0.089

Relaxed:
25
positions
C 1.078 2.265 -0.234
C 0.211 1.520 -1.243
C 1.010 1.281 -2.528
C -1.028 2.359 -1.573
C -0.250 0.187 -0.726
C 0.030 -0.357 0.465
C -0.484 -1.660 0.831
N -0.196 -2.143 1.979
O -0.814 -3.418 2.102
C -0.501 -3.942 3.317
F -0.931 -3.188 4.321
F 0.803 -4.120 3.474
F -1.104 -5.117 3.378
H 0.533 2.460 0.689
H 1.385 3.224 -0.652
H 1.978 1.700 0.009
H 1.911 0.704 -2.325
H 1.303 2.236 -2.968
H 0.414 0.740 -3.264
H -0.729 3.310 -2.014
H -1.672 1.842 -2.284
H -1.608 2.565 -0.674
H -0.876 -0.379 -1.412
H 0.644 0.147 1.199
H -1.107 -2.215 0.135